Calculated tautomeric equilibria (isolated molecules, 298.15 K, machine-learned potential, ±0.03 eV)

tautomer A: tautomer B, ΔH (A to B) (eV), ΔG (A to B) (eV), B at equilibrium (%)
NS(=O)(=O)c1cncc(=O)[nH]1: NS(=O)(=O)c1cncc(O)n1, -0.090, -0.083, 96
NS(=O)(=O)c1cncnc1C(O)=Nc1cncc2cncnc12: NS(=O)(=O)c1cncnc1C(=O)Nc1cncc2cncnc12, -0.500, -0.525, >99
NS(=O)(=O)c1cnnnc1C(=O)N=c1[nH]ccs1: NS(=O)(=O)c1cnnnc1C(=O)Nc1nccs1, -0.354, -0.355, >99
NS(=O)(=O)c1cnnnc1C(O)=Nc1nccs1: NS(=O)(=O)c1cnnnc1C(=O)Nc1nccs1, -0.396, -0.400, >99